Conformers (calculated, gas phase, atoms numbered as in the SMILES, hydrogens last, from a machine-learned potential, ±0.4 kJ/mol):

C[C@H]1C[C@H](Br)[C@H]1O[C@@H]1CNC[C@H]2CCCC[C@@H]21:

conformer	shape	relative energy (kJ/mol)
1	C4-C6-O7-C8 -153°; C6-O7-C8-C9 -69°; O7 on C8 axial; C13 on C12 equatorial; C16 on C17 equatorial; C11 on C12 equatorial; C8 on C17 equatorial	0.0
2	C4-C6-O7-C8 -81°; C6-O7-C8-C9 -89°; O7 on C8 axial; C13 on C12 equatorial; C16 on C17 equatorial; C11 on C12 equatorial; C8 on C17 equatorial	2.7
3	C4-C6-O7-C8 -84°; C6-O7-C8-C9 -88°; O7 on C8 axial; C13 on C12 equatorial; C16 on C17 equatorial; C11 on C12 equatorial; C8 on C17 equatorial	3.9
4	C4-C6-O7-C8 -168°; C6-O7-C8-C9 -137°; O7 on C8 axial; C13 on C12 equatorial; C16 on C17 equatorial; C11 on C12 equatorial; C8 on C17 equatorial	8.3
5	C4-C6-O7-C8 -124°; C6-O7-C8-C9 45°; O7 on C8 axial; C13 on C12 equatorial; C16 on C17 equatorial; C11 on C12 equatorial; C8 on C17 equatorial	14.6

O=C(O)[C@H]1C[C@H](Cl)[C@H]2CNCN[C@@H]21:

conformer	shape	relative energy (kJ/mol)
1	O1-C2-O3-H14 -173°; O1-C2-C4-C5 18°; C6 on C8 equatorial; C4 on C13 equatorial; hydrogen bond O3-H···N12 1.97 Å	0.0
2	O1-C2-O3-H14 -173°; O1-C2-C4-C5 18°; C6 on C8 equatorial; C4 on C13 equatorial; hydrogen bond O3-H···N12 1.97 Å	0.8
3	O1-C2-O3-H14 -1°; O1-C2-C4-C5 -54°; C6 on C8 equatorial; C4 on C13 equatorial	4.3
4	O1-C2-O3-H14 0°; O1-C2-C4-C5 -1°; C6 on C8 equatorial; C4 on C13 equatorial	10.4
5	O1-C2-O3-H14 -1°; O1-C2-C4-C5 -130°; C6 on C8 equatorial; C4 on C13 equatorial	10.4

O=C(O)[C@H]1C[C@H](Cl)[C@@H]2CNCN[C@H]21:

conformer	shape	relative energy (kJ/mol)
1	O1-C2-O3-H14 -4°; O1-C2-C4-C5 -25°; C6 on C8 equatorial; C4 on C13 equatorial	0.0
2	O1-C2-O3-H14 -175°; O1-C2-C4-C5 40°; C6 on C8 equatorial; C4 on C13 equatorial; hydrogen bond O3-H···N12 1.73 Å	0.7
3	O1-C2-O3-H14 3°; O1-C2-C4-C5 148°; C6 on C8 equatorial; C4 on C13 equatorial	6.1
4	O1-C2-O3-H14 -175°; O1-C2-C4-C5 41°; C6 on C8 equatorial; C4 on C13 equatorial; hydrogen bond O3-H···N12 1.73 Å	9.8
5	O1-C2-O3-H14 -4°; O1-C2-C4-C5 -24°; C6 on C8 equatorial; C4 on C13 equatorial	12.0

O=C(O)[C@H]1C[C@H](Cl)[C@@H]2CNCN[C@@H]21:

conformer	shape	relative energy (kJ/mol)
1	O1-C2-O3-H14 -174°; O1-C2-C4-C5 9°; C6 on C8 equatorial; C4 on C13 axial; hydrogen bond O3-H···N12 1.95 Å	0.0
2	O1-C2-O3-H14 0°; O1-C2-C4-C5 -16°; C6 on C8 axial; C4 on C13 equatorial	4.5
3	O1-C2-O3-H14 0°; O1-C2-C4-C5 -88°; C6 on C8 axial; C4 on C13 equatorial	4.8
4	O1-C2-O3-H14 0°; O1-C2-C4-C5 -73°; C6 on C8 equatorial; C4 on C13 axial	5.7
5	O1-C2-O3-H14 1°; O1-C2-C4-C5 118°; C6 on C8 axial; C4 on C13 equatorial	8.4

C#CC[C@H]1C(=O)NC(=O)[C@H]1CC(C)=O:

conformer	shape	relative energy (kJ/mol)
1	C2-C3-C4-C5 -59°; C8-C10-C11-C12 -169°; C10-C11-C12-C13 175°	0.0
2	C2-C3-C4-C5 171°; C8-C10-C11-C12 53°; C10-C11-C12-C13 -171°	1.8
3	C2-C3-C4-C5 169°; C8-C10-C11-C12 -157°; C10-C11-C12-C13 -171°	5.4
4	C2-C3-C4-C5 -59°; C8-C10-C11-C12 -72°; C10-C11-C12-C13 135°	7.1
5	C2-C3-C4-C5 167°; C8-C10-C11-C12 -73°; C10-C11-C12-C13 141°	12.2

C#CC[C@H]1C(=O)NC(=O)[C@@H]1CC(C)=O:

conformer	shape	relative energy (kJ/mol)
1	C2-C3-C4-C5 180°; C8-C10-C11-C12 -57°; C10-C11-C12-C13 177°	0.0
2	C2-C3-C4-C5 -65°; C8-C10-C11-C12 -57°; C10-C11-C12-C13 175°	1.8
3	C2-C3-C4-C5 -63°; C8-C10-C11-C12 173°; C10-C11-C12-C13 -177°	2.2